Enthalpies of isomers (computed, isolated molecules, 298.15 K)

C13H11F3O2 (±1.2 kJ/mol):

isomer	ΔH relative to the lowest isomer listed (kJ/mol)
C=C/C(O)=C/C(=O)Cc1ccc(C(F)(F)F)cc1	0.0
C=C/C(O)=C\C(=O)Cc1ccc(C(F)(F)F)cc1	46.0

C18H30BrClN2OSi (±1.4 kJ/mol):

isomer	ΔH relative to the lowest isomer listed (kJ/mol)
C[C@]1(OCCBr)CC[C@@H]([Si](C)(C)C)[C@H]1Cc1cc(Cl)cc(N)c1N	15.2
C[C@]1(OCCBr)CC[C@H]([Si](C)(C)C)[C@H]1Cc1cc(Cl)cc(N)c1N	0.0
C[C@]1(OCCBr)CC[C@H]([Si](C)(C)C)[C@@H]1Cc1cc(Cl)cc(N)c1N	28.3
C[C@]1(OCCBr)CC[C@@H]([Si](C)(C)C)[C@@H]1Cc1cc(Cl)cc(N)c1N	6.5

C5H9NO2S2 (±1.9 kJ/mol):

isomer	ΔH relative to the lowest isomer listed (kJ/mol)
CS[C@H]1CCS[C@H]1[N+](=O)[O-]	328.0
C[S@](=O)C[C@H](C#N)[S@](C)=O	253.4
C#CCNS(=O)(=O)CSC	283.2
CSC[C@H](C#N)S(C)(=O)=O	151.1
C#CCS(=O)(=O)NCSC	285.6
C=CCCSSC[N+](=O)[O-]	389.2
CC(=O)NCOC(=S)CS	65.7
CC(=O)NC(=S)C[S@](C)=O	115.4
NC(=O)C1(O)CSCSC1	0.0
CC(=O)CSSCC(N)=O	2.5
CC(=O)NCSSCC=O	51.0
C=C(C)CSSC[N+](=O)[O-]	369.9

C10H8N2O (±2 kJ/mol):

isomer	ΔH relative to the lowest isomer listed (kJ/mol)
N#C/N=C\C=C\Oc1ccccc1	244.6
N#Cc1ccc2cc(CN)oc2c1	118.8
O/N=C/c1cccc2cnccc12	217.7
NC(=O)c1cnc2ccccc2c1	0.0

C7H10O3 (±1.9 kJ/mol):

isomer	ΔH relative to the lowest isomer listed (kJ/mol)
O=C1[C@H](O)CC[C@H]1[C@@H]1CO1	204.7
CC(=O)O[C@H]1CCCC1=O	47.4
O=C[C@H]1CCC(=O)[C@H](O)C1	89.6
CC[C@H]1C[C@H](C=O)C(=O)O1	62.7
O=C(O)[C@H]1CCCCC1=O	3.6
COC(=O)[C@H]1CCCC1=O	57.2
C[C@H]1CC[C@H](C(=O)O)C1=O	4.9
O=C[C@H]1C[C@@H](O)CCC1=O	97.0
O=C1CCC(C(=O)O)CC1	0.0
O=C(O)C[C@H]1CCCC1=O	4.1
O=C1O[C@H](C2CC2)C[C@@H]1O	137.5
CO[C@H]1CC[C@H](C=O)C1=O	164.5

C17H29N3O4 (±1.4 kJ/mol):

isomer	ΔH relative to the lowest isomer listed (kJ/mol)
O=[N+]([O-])[C@]12CCCN[C@]1(CO)C[C@@H](CN[C@@H]1CO[C@@H]3CCC[C@@H]13)C2	39.2
O=[N+]([O-])[C@]12CCCN[C@]1(CO)C[C@H](CN[C@@H]1CO[C@@H]3CCC[C@H]13)C2	0.0
O=[N+]([O-])[C@]12CCCN[C@]1(CO)C[C@@H](CN[C@H]1CO[C@H]3CCC[C@H]13)C2	41.5
O=[N+]([O-])[C@]12CCCN[C@@]1(CO)C[C@@H](CN[C@H]1CO[C@@H]3CCC[C@H]31)C2	21.8

C8H10O3 (±2 kJ/mol):

isomer	ΔH relative to the lowest isomer listed (kJ/mol)
COCC(=O)c1ccc(C)o1	131.5
CCc1cocc1OC(C)=O	67.7
CC(C)c1ccc(C(=O)O)o1	0.0
CC(=O)[C@H]1C[C@H]1C#COCO	320.7
CC(C)c1cocc1C(=O)O	5.7
CCc1cocc1C(=O)OC	53.4

C16H19ClFN3O3 (±1.4 kJ/mol):

isomer	ΔH relative to the lowest isomer listed (kJ/mol)
C[C@H]1OOC[C@H]1NC(=O)[C@@H]1CC[C@](F)(/N=N/c2ccccc2)[C@@H]1Cl	7.7
C[C@H]1OOC[C@H]1NC(=O)[C@@H]1CC[C@@](F)(/N=N/c2ccccc2)[C@@H]1Cl	0.0